Heats of reaction, computed (gas phase, 298.15 K, from a machine-learned potential, ±0.03 eV)

reaction	type	ΔH (eV)	ΔG (eV)
COC(=O)CC=O + C ⇌ C=O + CCC(=O)OC	exchange of groups with methane	0.338	0.299
COC(=O)CC=O + C#N ⇌ COC(=O)CC(O)C#N	addition of hydrogen cyanide to the carbonyl group	-0.716	-0.189
COC(=O)CC=O + OO ⇌ COC(=O)CC(=O)O + O	oxidation of the C(=O)-H group with hydrogen peroxide	-3.835	-3.741
COC(=O)CC=O + ClCl ⇌ COC(=O)C(Cl)C=O + Cl	chlorination of a saturated carbon	-1.012	-0.984
COC(=O)CC=O + CO ⇌ COC(=O)CC(O)OC	addition of methanol to the carbonyl group	-0.693	-0.090
COC(=O)CC=O + [H][H] ⇌ COC(=O)CCO	hydrogenation of the C=O bond	-0.926	-0.508
COC(=O)CC=O + O ⇌ COC(=O)CC(O)O	hydration of the carbonyl group	-0.488	0.056
COC(=O)CC=O + C ⇌ CCC=O + COC=O	exchange of groups with methane	0.280	0.217
Cc1cnnc(F)n1 + ClCl ⇌ Fc1nncc(CCl)n1 + Cl	chlorination of a saturated carbon	-1.030	-0.989
Cc1cnnc(F)n1 + ClCl ⇌ Cc1nc(F)nnc1Cl + Cl	chlorination of the aromatic ring	-1.220	-1.174
Cc1cnnc(F)n1 + O[N+](=O)[O-] ⇌ Cc1nc(F)nnc1[N+](=O)[O-] + O	nitration of the aromatic ring with nitric acid	-0.939	-0.864
CC(CN)N=[N+]=[N-] + ClCl ⇌ CC(N=[N+]=[N-])C(N)Cl + Cl	chlorination of a saturated carbon	-1.509	-1.460
CC(CN)N=[N+]=[N-] + ClCl ⇌ CC(Cl)(CN)N=[N+]=[N-] + Cl	chlorination of a saturated carbon	-1.398	-1.353
CC(CN)N=[N+]=[N-] + C ⇌ CC + [N-]=[N+]=NCCN	exchange of groups with methane	0.272	0.230
CC(CN)N=[N+]=[N-] + [H][H] ⇌ CC(N)CN + N#N	reduction of the azide with hydrogen	-3.297	-3.362
CC(CN)N=[N+]=[N-] + C#C ⇌ CC(CN)n1ccnn1	addition of acetylene to the azide	-2.865	-2.315
CC(=O)NC(N)=S + ClCl ⇌ NC(=S)NC(=O)CCl + Cl	chlorination of a saturated carbon	-1.082	-1.040
CC(=O)NC(N)=S + O ⇌ CC(=O)O + NC(N)=S	hydrolysis of the C(=O)-N bond	0.146	0.093
CC(=O)NC(N)=S + C ⇌ CC + NC(=S)NC=O	exchange of groups with methane	0.427	0.422
CC(C)C(O)C(O)C=O + ClCl ⇌ CC(C)(Cl)C(O)C(O)C=O + Cl	chlorination of a saturated carbon	-1.424	-1.366
CC(C)C(O)C(O)C=O + O ⇌ CC(C)C(O)C(O)C(O)O	hydration of the carbonyl group	-0.314	0.192
CC(C)C(O)C(O)C=O + C#N ⇌ CC(C)C(O)C(O)C(O)C#N	addition of hydrogen cyanide to the carbonyl group	-0.611	-0.098
CC(C)C(O)C(O)C=O + OO ⇌ CC(C)C(O)C(O)C(=O)O + O	oxidation of the C(=O)-H group with hydrogen peroxide	-3.751	-3.676
CC(C)C(O)C(O)C=O + NO ⇌ CC(C)C(O)C(O)C=NO + O	oxime formation	-0.444	-0.380
CC(C)C(O)C(O)C=O ⇌ CC(C)C=C(O)C=O + O	loss of water	0.088	-0.412
CC(C)C(O)C(O)C=O + CN ⇌ CN=CC(O)C(O)C(C)C + O	imine formation with methylamine	-0.215	-0.143
CC(C)C(O)C(O)C=O + ClCl ⇌ CC(CCl)C(O)C(O)C=O + Cl	chlorination of a saturated carbon	-1.262	-1.228
CCC(C)C(F)(F)F + ClCl ⇌ CCC(CCl)C(F)(F)F + Cl	chlorination of a saturated carbon	-1.113	-1.081
CCC(C)C(F)(F)F + C ⇌ CCC(C)C + FC(F)F	exchange of groups with methane	0.436	0.366
CCC(C)C(F)(F)F + ClCl ⇌ CCC(C)(Cl)C(F)(F)F + Cl	chlorination of a saturated carbon	-1.206	-1.152
CCC(C)C(F)(F)F + C ⇌ CC + CCCC(F)(F)F	exchange of groups with methane	0.148	0.100
FCCOC(F)(F)F + C ⇌ CCOC(F)(F)F + CF	exchange of groups with methane	0.134	0.074
FCCOC(F)(F)F + ClCl ⇌ FCC(Cl)OC(F)(F)F + Cl	chlorination of a saturated carbon	-1.213	-1.177
FCCOC(F)(F)F + ClCl ⇌ FC(Cl)COC(F)(F)F + Cl	chlorination of a saturated carbon	-1.273	-1.246
FCCOC(F)(F)F + C ⇌ CCF + COC(F)(F)F	exchange of groups with methane	0.110	0.015
CC(C)CC=CCOO + ClCl ⇌ CC(C)(Cl)CC=CCOO + Cl	chlorination of a saturated carbon	-1.478	-1.399
CC(C)CC=CCOO + Br ⇌ CC(C)CCC(Br)COO	addition of hydrogen bromide to the C=C bond	-0.735	-0.258
CC(C)CC=CCOO + [H][H] ⇌ CC(C)CC=CCO + O	reduction of the hydroperoxide with hydrogen	-3.259	-3.361
CC(C)CC=CCOO + BrBr ⇌ CC(C)CC(Br)C(Br)COO	addition of bromine to the C=C bond	-1.265	-0.706
CC(C)CC=CCOO + Cl ⇌ CC(C)CCC(Cl)COO	addition of hydrogen chloride to the C=C bond	-0.618	-0.139
CC(C)CC=CCOO + C=CC=C ⇌ CC(C)CC1CC=CCC1COO	Diels-Alder reaction with 1,3-butadiene	-1.611	-0.943
CC(C)CC=CCOO + C ⇌ CC + CCCC=CCOO	exchange of groups with methane	0.217	0.171
CC(C)CC=CCOO + CSC ⇌ CC(C)CC=CCO + CS(C)=O	oxidation of dimethyl sulfide by the hydroperoxide	-1.937	-1.927
C=CCCC(F)C(C)C + Cl ⇌ CC(C)C(F)CCCCCl	addition of hydrogen chloride to the C=C bond	-0.646	-0.157
C=CCCC(F)C(C)C + ClCl ⇌ C=CCCC(F)C(C)(C)Cl + Cl	chlorination of a saturated carbon	-1.406	-1.357
C=CCCC(F)C(C)C + O ⇌ CC(O)CCC(F)C(C)C	addition of water to the C=C bond	-0.535	-0.043
C=CCCC(F)C(C)C + BrBr ⇌ CC(C)C(F)CCC(Br)CBr	addition of bromine to the C=C bond	-1.304	-0.773
C=CCCC(F)C(C)C + Cl ⇌ CC(Cl)CCC(F)C(C)C	addition of hydrogen chloride to the C=C bond	-0.783	-0.282
C=CCCC(F)C(C)C + C=CC=C ⇌ CC(C)C(F)CCC1CC=CCC1	Diels-Alder reaction with 1,3-butadiene	-1.709	-1.049
C=CCCC(F)C(C)C + ClCl ⇌ C=CCC(Cl)C(F)C(C)C + Cl	chlorination of a saturated carbon	-1.300	-1.259
C=CCCC(F)C(C)C + Br ⇌ CC(Br)CCC(F)C(C)C	addition of hydrogen bromide to the C=C bond	-0.871	-0.368
C=C(C=CF)C(C)=O + Br ⇌ C=C(C(C)=O)C(Br)CF	addition of hydrogen bromide to the C=C bond	-0.583	-0.116
C=C(C=CF)C(C)=O + C=CC=C ⇌ C=C(C(C)=O)C1CC=CCC1F	Diels-Alder reaction with 1,3-butadiene	-1.785	-1.136
C=C(C=CF)C(C)=O + [H][H] ⇌ C=C(C=CF)C(C)O	hydrogenation of the C=O bond	-0.568	-0.180
C=C(C=CF)C(C)=O + C=C ⇌ CC(=O)C1=CC(F)CCC1	Diels-Alder reaction with ethylene	-1.965	-1.371
C=C(C=CF)C(C)=O + BrBr ⇌ C=C(C(C)=O)C(Br)C(F)Br	addition of bromine to the C=C bond	-1.060	-0.560
C=C(C=CF)C(C)=O + CO ⇌ C=C(C=CF)C(C)(O)OC	addition of methanol to the carbonyl group	-0.340	0.247
C=C(C=CF)C(C)=O + BrBr ⇌ CC(=O)C(Br)(C=CF)CBr	addition of bromine to the C=C bond	-0.908	-0.416
C=C(C=CF)C(C)=O + C#N ⇌ C=C(C=CF)C(C)(O)C#N	addition of hydrogen cyanide to the carbonyl group	-0.272	0.250
CC(O)CC[N+](=O)[O-] ⇌ CC=CC[N+](=O)[O-] + O	loss of water	0.517	0.013
CC(O)CC[N+](=O)[O-] + C ⇌ CC(C)O + CC[N+](=O)[O-]	exchange of groups with methane	0.158	0.059
CC(O)CC[N+](=O)[O-] ⇌ C=CCC[N+](=O)[O-] + O	loss of water	0.583	0.091
CC(O)CC[N+](=O)[O-] + ClCl ⇌ O=[N+]([O-])CCC(O)CCl + Cl	chlorination of a saturated carbon	-1.244	-1.211
CC(O)CC[N+](=O)[O-] + ClCl ⇌ CC(O)(Cl)CC[N+](=O)[O-] + Cl	chlorination of a saturated carbon	-1.460	-1.421
CC(O)CC[N+](=O)[O-] + 3 [H][H] ⇌ CC(O)CCN + 2 O	reduction of the nitro group with hydrogen	-4.530	-4.350
CC(O)CC[N+](=O)[O-] ⇌ CC(=O)CC[N+](=O)[O-] + [H][H]	loss of hydrogen from the alcohol	0.607	0.223
CC(O)CC[N+](=O)[O-] + C ⇌ CCC[N+](=O)[O-] + CCO	exchange of groups with methane	0.313	0.213